**Conformers of CS[C@@H]1CCC[C@]2(Cl)CN(C=O)CC[C@H]2S1, calculated (isolated molecules, atoms numbered as in the SMILES, hydrogens last, from a machine-learned potential, ±0.1 kcal/mol)**

conformer: shape | relative energy (kcal/mol)
1: C1-S2-C3-C4 -171°; C9-N10-C11-O12 171° | 0.00
2: C1-S2-C3-C4 -169°; C9-N10-C11-O12 170° | 0.90
3: C1-S2-C3-C4 -175°; C9-N10-C11-O12 -4° | 1.38
4: C1-S2-C3-C4 -164°; C9-N10-C11-O12 171° | 2.59
5: C1-S2-C3-C4 -53°; C9-N10-C11-O12 -4° | 2.75